**Conformers of NC(=O)/C=C\C=C\O (computed, gas phase, atoms numbered as in the SMILES, hydrogens last, machine-learned potential, ±0.1 kcal/mol)**

| conformer | shape | relative energy (kcal/mol) |
| --- | --- | --- |
| 1 | H9-N1-C2-O3 -176°; N1-C2-C4-C5 -180°; C4-C5-C6-C7 180°; C6-C7-O8-H15 0° | 0.00 |
| 2 | H9-N1-C2-O3 -175°; N1-C2-C4-C5 178°; C4-C5-C6-C7 -180°; C6-C7-O8-H15 -180° | 2.25 |
| 3 | H9-N1-C2-O3 -12°; N1-C2-C4-C5 36°; C4-C5-C6-C7 -178°; C6-C7-O8-H15 1° | 3.20 |
| 4 | H9-N1-C2-O3 -11°; N1-C2-C4-C5 35°; C4-C5-C6-C7 -178°; C6-C7-O8-H15 179° | 4.23 |